# Enthalpies of homolysis, computed (isolated molecules, 298.15 K, ±3 kJ/mol)

## COc1ccc2ccc(C(C)C)cc2n1

| bond | radicals formed | enthalpy of homolysis (kJ/mol) |
| --- | --- | --- |
| C-O | [CH3] (methyl radical) + CC(C)c1ccc2ccc([O])nc2c1 | 309.4 |
| C-O | C[O] (methoxy radical) + CC(C)c1ccc2cc[c]nc2c1 | 438.7 |
| C-C | COc1ccc2cc[c]cc2n1 + C[CH]C (isopropyl radical) | 423.1 |
| C-C | C[CH]c1ccc2ccc(OC)nc2c1 + [CH3] (methyl radical) | 319.2 |
| C-H | [CH2]Oc1ccc2ccc(C(C)C)cc2n1 + [H] (hydrogen atom) | 411.7 |
| C-H | COc1[c]cc2ccc(C(C)C)cc2n1 + [H] (hydrogen atom) | 479.4 |
| C-H | COc1c[c]c2ccc(C(C)C)cc2n1 + [H] (hydrogen atom) | 471.7 |
| C-H | COc1ccc2[c]cc(C(C)C)cc2n1 + [H] (hydrogen atom) | 470.9 |
| C-H | COc1ccc2c[c]c(C(C)C)cc2n1 + [H] (hydrogen atom) | 470.5 |
| C-H | COc1ccc2ccc([C](C)C)cc2n1 + [H] (hydrogen atom) | 361.0 |
| C-H | [CH2]C(C)c1ccc2ccc(OC)nc2c1 + [H] (hydrogen atom) | 425.0 |
| C-H | COc1ccc2ccc(C(C)C)[c]c2n1 + [H] (hydrogen atom) | 478.8 |

## COc1ccc2ccc(C(F)(F)F)cc2n1

| bond | radicals formed | enthalpy of homolysis (kJ/mol) |
| --- | --- | --- |
| C-O | [CH3] (methyl radical) + [O]c1ccc2ccc(C(F)(F)F)cc2n1 | 318.5 |
| C-O | C[O] (methoxy radical) + FC(F)(F)c1ccc2cc[c]nc2c1 | 442.6 |
| C-C | COc1ccc2cc[c]cc2n1 + F[C](F)F | 462.6 |
| C-F | COc1ccc2ccc([C](F)F)cc2n1 + [F] (fluorine atom) | 495.5 |
| C-H | [CH2]Oc1ccc2ccc(C(F)(F)F)cc2n1 + [H] (hydrogen atom) | 413.4 |
| C-H | COc1[c]cc2ccc(C(F)(F)F)cc2n1 + [H] (hydrogen atom) | 480.2 |
| C-H | COc1c[c]c2ccc(C(F)(F)F)cc2n1 + [H] (hydrogen atom) | 473.4 |
| C-H | COc1ccc2[c]cc(C(F)(F)F)cc2n1 + [H] (hydrogen atom) | 474.2 |
| C-H | COc1ccc2c[c]c(C(F)(F)F)cc2n1 + [H] (hydrogen atom) | 479.8 |
| C-H | COc1ccc2ccc(C(F)(F)F)[c]c2n1 + [H] (hydrogen atom) | 486.7 |

## COc1ccc2ccc(C(F)(F)F)nc2c1

| bond | radicals formed | enthalpy of homolysis (kJ/mol) |
| --- | --- | --- |
| C-O | [CH3] (methyl radical) + [O]c1ccc2ccc(C(F)(F)F)nc2c1 | 280.8 |
| C-O | C[O] (methoxy radical) + FC(F)(F)c1ccc2cc[c]cc2n1 | 434.0 |
| C-C | COc1ccc2cc[c]nc2c1 + F[C](F)F | 431.0 |
| C-F | COc1ccc2ccc([C](F)F)nc2c1 + [F] (fluorine atom) | 493.4 |
| C-H | [CH2]Oc1ccc2ccc(C(F)(F)F)nc2c1 + [H] (hydrogen atom) | 412.6 |
| C-H | COc1[c]cc2ccc(C(F)(F)F)nc2c1 + [H] (hydrogen atom) | 480.4 |
| C-H | COc1c[c]c2ccc(C(F)(F)F)nc2c1 + [H] (hydrogen atom) | 473.9 |
| C-H | COc1ccc2[c]cc(C(F)(F)F)nc2c1 + [H] (hydrogen atom) | 472.7 |
| C-H | COc1ccc2c[c]c(C(F)(F)F)nc2c1 + [H] (hydrogen atom) | 479.9 |
| C-H | COc1[c]c2nc(C(F)(F)F)ccc2cc1 + [H] (hydrogen atom) | 483.9 |